# Computed conformers (gas phase, atoms numbered as in the SMILES, hydrogens last, ±0.4 kJ/mol)

## CS(=O)(=O)N1CC[C@H](N)CC1=O

conformer: shape | ΔE (kJ/mol)
1: C1-S2-N5-C6 104°; C7-C8-N9-H21 -177° | 0.0
2: C1-S2-N5-C6 134°; C7-C8-N9-H21 -177° | 2.9
3: C1-S2-N5-C6 -136°; C7-C8-N9-H21 -176° | 3.5
4: C1-S2-N5-C6 -110°; C7-C8-N9-H21 -177° | 4.0
5: C1-S2-N5-C6 135°; C7-C8-N9-H21 61° | 5.6

## CS(=O)(=O)N1CC[C@H](O)CC1=O

1: C1-S2-N5-C6 104°; C7-C8-O9-H21 -179° | 0.0
2: C1-S2-N5-C6 -136°; C7-C8-O9-H21 -177° | 2.7
3: C1-S2-N5-C6 133°; C7-C8-O9-H21 67° | 4.2
4: C1-S2-N5-C6 -136°; C7-C8-O9-H21 63° | 4.8
5: C1-S2-N5-C6 136°; C7-C8-O9-H21 -62° | 7.1

## CS[C@H]1CCN(C(C)(C)C)C(=O)C1

1: C1-S2-C3-C4 178°; C5-N6-C7-C8 -97° | 0.0
2: C1-S2-C3-C4 -60°; C5-N6-C7-C8 -98° | 2.9
3: C1-S2-C3-C4 168°; C5-N6-C7-C8 -18° | 5.5
4: C1-S2-C3-C4 -71°; C5-N6-C7-C8 -120° | 6.8

## CS[C@H]1CCN(C(F)(F)F)C(=O)C1

1: C1-S2-C3-C4 175°; C5-N6-C7-F8 147° | 0.0
2: C1-S2-C3-C4 61°; C5-N6-C7-F8 -27° | 0.7
3: C1-S2-C3-C4 -62°; C5-N6-C7-F8 -89° | 2.8
4: C1-S2-C3-C4 166°; C5-N6-C7-F8 -34° | 7.3
5: C1-S2-C3-C4 -71°; C5-N6-C7-F8 -142° | 9.3